# Proton affinities, calculated (gas phase, 298.15 K, machine-learned potential, ±0.5 kcal/mol)

## CSC1(CN)CS1

ion formed: atom, proton affinity (kcal/mol)
CSC1(C[NH3+])CS1: N, 218.7
C[SH+]C1(CN)CS1: S, 206.3

## CSC1(CNc2ccnc3cnccc23)CCCC1(C)C(C)(C)C

CSC1(CNc2cc[nH+]c3cnccc23)CCCC1(C)C(C)(C)C: N, 240.8
CSC1(CNc2ccnc3c[nH+]ccc23)CCCC1(C)C(C)(C)C: N, 233.7
CSC1(C[NH2+]c2ccnc3cnccc23)CCCC1(C)C(C)(C)C: N, 217.8
C[SH+]C1(CNc2ccnc3cnccc23)CCCC1(C)C(C)(C)C: S, 207.3

## CSC1(Cl)CC1Cl

C[SH+]C1(Cl)CC1Cl: S, 193.4

## CSC1(Cl)CCC1NO

CSC1(Cl)CCC1[NH2+]O: N, 212.2
C[SH+]C1(Cl)CCC1NO: S, 200.5
CSC1(Cl)CCC1N[OH2+]: O, 190.6

## CSC1(Cl)OC(O)CC(S(=O)(=O)NCCCCO)O1

CSC1(Cl)OC(O)CC(S(=O)(=O)NCCCC[OH2+])O1: O, 210.2

## CSC1(F)CCCN1

CSC1(F)CCC[NH2+]1: N, 216.2
C[SH+]C1(F)CCCN1: S, 202.4

## CSC1(F)OC(C=O)CCC1O

C[SH+]C1(F)OC(C=O)CCC1O: S, 199.5
CSC1(F)OC(C=[OH+])CCC1O: O, 194.2
CSC1(F)[OH+]C(C=O)CCC1O: O, 193.8

## CSC1(N)CC1S

CSC1([NH3+])CC1S: N, 218.1
C[SH+]C1(N)CC1S: S, 205.0